Distorted molecules, computed positions (Å) and forces (eV/Å, ±0.009). Atoms in the order of the SMILES, hydrogens last

C#CCO/C=C\CCO:

Energy above the relaxed shape: 0.682 eV

atom  x (Å)   y (Å)   z (Å)   Fx (eV/Å)  Fy (eV/Å)  Fz (eV/Å)
C1    -1.361  2.125   1.636   -0.001     0.000      -0.002
C2    -0.186  1.858   1.620   -0.022     0.019      0.009
C3    1.233   1.495   1.560   0.095      -0.082     0.269
O4    1.452   0.357   0.743   -0.043     1.406      -1.502
C5    1.215   0.708   -0.622  -2.808     -10.661    2.261
C6    0.701   -0.360  -1.380  1.219      3.194      0.757
C7    0.272   -1.724  -0.939  0.164      0.234      0.299
C8    -1.249  -1.815  -0.870  -0.063     0.048      -0.002
O9    -1.790  -0.995  0.147   0.005      -0.008     -0.011
H10   -2.398  2.352   1.662   -0.005     0.000      0.002
H11   1.597   1.230   2.549   -0.015     0.054      0.048
H12   1.817   2.343   1.191   -0.001     0.026      0.063
H13   1.432   1.583   -0.936  1.516      5.895      -1.975
H14   0.575   -0.092  -2.421  -0.100     -0.187     -0.182
H15   0.635   -2.473  -1.645  0.024      0.054      -0.034
H16   0.684   -1.953  0.042   -0.012     0.001      -0.009
H17   -1.679  -1.558  -1.845  0.007      -0.004     0.000
H18   -1.552  -2.833  -0.629  0.030      0.012      -0.006
H19   -1.368  -0.132  0.094   0.007      0.000      0.013

FC[C@@H]1O[C@@H]1S:

Energy above the relaxed shape: 0.310 eV

atom  x (Å)   y (Å)   z (Å)   Fx (eV/Å)  Fy (eV/Å)  Fz (eV/Å)
F1    -1.481  1.530   1.047   0.013      -0.007     -0.045
C2    -0.617  0.467   1.250   -0.135     -0.191     0.313
C3    -0.660  -0.423  0.045   -0.955     0.322      1.367
O4    0.374   -1.407  -0.007  0.300      -0.481     1.120
C5    0.385   -0.352  -0.907  -0.499     -1.538     -5.243
S6    1.629   0.856   -0.994  0.698      0.855      0.413
H7    -0.953  -0.081  2.129   -0.009     0.049      0.052
H8    0.385   0.853   1.422   -0.005     -0.003     -0.005
H9    -1.648  -0.781  -0.224  0.068      0.105      -0.166
H10   0.089   -0.748  -1.989  0.644      0.988      2.203
H11   2.520   0.124   -1.672  -0.120     -0.098     -0.009

C[S@@](=O)[C@H]1C=C[C@H](C(C)(C)C)C=C1:

Energy above the relaxed shape: 1.899 eV

atom  x (Å)   y (Å)   z (Å)   Fx (eV/Å)  Fy (eV/Å)  Fz (eV/Å)
C1    -1.819  -1.792  -2.839  0.011      0.003      0.023
S2    -3.018  -0.548  -2.358  -0.029     -0.034     -0.037
O3    -4.152  -1.269  -1.731  0.005      0.005      -0.004
C4    -2.056  0.211   -0.972  -0.026     0.259      0.301
C5    -1.716  -0.814  0.051   -0.703     -0.507     -0.032
C6    -0.471  -1.017  0.485   -2.145     0.707      0.766
C7    0.495   -0.005  0.162   7.351      -5.452     -2.111
C8    1.409   0.524   1.243   -0.785     1.250      1.018
C9    2.668   1.235   0.748   -0.183     -0.108     -0.234
C10   0.460   1.544   1.865   0.376      0.736      0.981
C11   1.825   -0.497  2.303   -0.190     -0.112     -0.274
C12   0.371   0.720   -1.070  -1.668     1.701      -0.103
C13   -0.870  0.930   -1.516  -0.291     0.305      -0.774
H14   -2.259  -2.330  -3.674  -0.007     -0.008     -0.017
H15   -1.650  -2.463  -2.000  -0.002     0.005      -0.003
H16   -0.894  -1.306  -3.144  0.001      0.001      -0.002
H17   -2.803  0.913   -0.588  -0.038     -0.010     -0.024
H18   -2.534  -1.427  0.408   -0.028     -0.193     -0.258
H19   -0.297  -1.806  1.206   0.307      0.203      -0.068
H20   1.481   -0.916  -0.324  -1.798     1.588      0.782
H21   3.334   0.541   0.231   -0.034     -0.032     -0.024
H22   3.214   1.655   1.595   -0.087     -0.041     0.008
H23   2.435   2.057   0.072   0.013      0.005      0.001
H24   0.948   2.050   2.698   -0.121     0.142      0.091
H25   -0.443  1.063   2.241   0.008      -0.026     0.016
H26   0.162   2.299   1.136   0.030      -0.005     0.002
H27   0.963   -0.958  2.783   0.004      -0.005     0.021
H28   2.441   -1.285  1.867   -0.021     -0.006     -0.044
H29   2.410   -0.004  3.080   -0.038     0.054      -0.047
H30   1.183   1.267   -1.531  0.126      -0.200     0.282
H31   -1.042  1.638   -2.318  -0.039     -0.224     -0.234

CC(C)(C)N(CC#N)C(=O)O:

Energy above the relaxed shape: 10.692 eV

atom  x (Å)   y (Å)   z (Å)   Fx (eV/Å)  Fy (eV/Å)  Fz (eV/Å)
C1    -1.189  0.545   1.312   1.159      -1.348     -3.343
C2    -0.233  -0.766  0.313   -5.773     9.795      0.334
C3    0.023   -1.730  1.250   5.687      -2.696     3.113
C4    -1.685  -1.134  -0.584  13.671     13.435     -8.697
N5    0.821   0.284   -0.175  -20.994    -14.624    -14.907
C6    0.545   0.478   -1.676  5.637      4.332      2.598
C7    -0.087  1.783   -1.799  -2.868     -0.176     -0.863
N8    -0.970  2.533   -1.963  1.315      -0.100     0.251
C9    1.587   0.859   0.381   15.811     6.214      7.750
O10   1.876   0.662   1.516   0.658      1.191      5.331
O11   2.581   1.220   -0.469  3.675      3.389      0.982
H12   -0.459  0.852   1.974   1.119      0.560      1.733
H13   -1.456  1.376   0.623   -0.146     -0.857     0.458
H14   -1.974  -0.048  1.690   -1.060     -0.116     0.629
H15   0.951   -1.475  2.083   -3.000     -0.250     -2.113
H16   0.544   -2.492  0.633   -0.760     -1.037     0.954
H17   -0.933  -1.933  1.697   0.111      -1.030     0.469
H18   -1.192  -1.741  -1.197  1.784      -3.335     -3.223
H19   -1.757  -0.282  -1.397  -1.642     -1.309     2.586
H20   -2.165  -1.697  -0.157  -10.316    -8.905     8.719
H21   0.196   -0.266  -2.272  -1.575     -2.266     -0.851
H22   1.609   0.698   -2.002  -1.244     -0.671     -0.313
H23   3.304   1.442   0.206   -1.248     -0.194     -1.596

Cc1ccc(COC(=O)/C=C\P(C)C)cc1:

Energy above the relaxed shape: 1.399 eV

atom  x (Å)   y (Å)   z (Å)   Fx (eV/Å)  Fy (eV/Å)  Fz (eV/Å)
C1    -3.432  1.484   -3.425  0.239      0.244      0.211
C2    -2.083  0.935   -3.056  -2.078     -3.546     -2.607
C3    -1.701  -0.346  -3.457  -0.445     -0.712     -0.543
C4    -0.466  -0.866  -3.093  0.014      -0.068     -0.024
C5    0.419   -0.119  -2.317  0.804      -0.569     0.140
C6    1.739   -0.703  -1.912  0.036      -0.122     -0.047
O7    1.592   -1.580  -0.771  -0.010     0.019      0.015
C8    1.594   -0.970  0.428   -0.005     -0.075     -0.004
O9    1.767   0.217   0.580   0.003      0.064      -0.008
C10   1.383   -1.940  1.514   0.006      0.022      0.010
C11   1.404   -1.589  2.809   -0.006     -0.017     -0.008
P12   1.717   0.049   3.536   0.004      0.018      0.008
C13   0.190   0.972   3.092   -0.011     -0.008     -0.007
C14   1.275   -0.383  5.271   -0.018     -0.003     -0.007
C15   0.045   1.162   -1.918  3.930      -2.963     0.590
C16   -1.136  1.480   -2.350  -3.165     10.769     3.292
H17   -3.756  1.109   -4.394  0.075      -0.034     0.026
H18   -3.414  2.571   -3.467  0.023      0.028      0.027
H19   -4.182  1.193   -2.689  0.026      -0.006     0.019
H20   -2.373  -0.937  -4.065  0.031      -0.133     -0.046
H21   -0.183  -1.859  -3.418  -0.004     0.023      0.012
H22   2.459   0.074   -1.668  -0.001     0.000      -0.007
H23   2.136   -1.349  -2.690  0.022      -0.002     0.007
H24   1.237   -2.969  1.217   -0.001     -0.012     -0.006
H25   1.290   -2.395  3.528   0.002      0.003      -0.005
H26   0.224   1.251   2.044   -0.004     0.002      0.007
H27   -0.708  0.388   3.292   0.009      -0.001     -0.001
H28   0.165   1.878   3.698   0.001      0.001      0.000
H29   0.282   -0.828  5.351   0.011      0.005      0.003
H30   1.302   0.523   5.876   0.003      -0.002     0.002
H31   2.011   -1.076  5.676   0.004      -0.001     0.000
H32   0.722   1.745   -1.309  -0.338     0.196      -0.068
H33   -1.466  2.679   -1.975  0.843      -3.123     -0.979

C=CCC(=O)O[C@@H](C)C=C:

Energy above the relaxed shape: 4.546 eV

atom  x (Å)   y (Å)   z (Å)   Fx (eV/Å)  Fy (eV/Å)  Fz (eV/Å)
C1    -0.796  -2.536  -3.583  5.263      -1.903     3.344
C2    -0.410  -2.345  -2.218  -2.424     0.371      -3.421
C3    -0.869  -1.278  -1.297  -3.966     -6.829     0.853
C4    -0.020  -0.808  -0.357  3.718      4.779      4.709
O5    1.099   -1.153  -0.144  1.454      -1.654     -0.452
O6    -0.456  0.288   0.406   -1.049     0.061      -1.897
C7    0.535   1.038   1.178   0.081      -4.035     1.969
C8    1.464   1.909   0.431   2.632      0.495      -0.364
C9    -0.296  1.707   2.189   -2.940     3.609      -7.531
C10   -0.315  1.597   3.429   -1.824     2.116      7.191
H11   -1.080  -1.639  -4.042  -0.856     0.717      -1.264
H12   -0.012  -3.369  -4.129  -2.991     2.368      1.272
H13   0.030   -3.075  -1.672  1.775      -2.470     0.897
H14   -1.894  -1.678  -0.603  2.761      0.281      -1.354
H15   -1.465  -0.705  -1.766  -3.419     5.422      -3.380
H16   1.073   0.150   1.684   -0.130     1.723      -0.462
H17   0.910   2.625   -0.199  0.355      0.051      0.503
H18   2.246   2.451   1.211   -2.196     -1.276     -2.091
H19   2.078   1.255   -0.276  -0.641     0.960      0.971
H20   -1.128  2.504   1.620   2.443      -2.175     1.720
H21   0.333   0.966   3.990   0.382      -0.456     0.286
H22   -0.998  2.355   4.074   1.575      -2.157     -1.501